## Calculated enthalpies of homolysis of C#CCC(=O)N(C)CC#N (isolated molecules, 298.15 K, ±2 kJ/mol)

bond: radicals formed, enthalpy of homolysis (kJ/mol)
C-C: C#C[CH2] + CN([C]=O)CC#N, 310
C-N: C#CCC(=O)[N]C + [CH2]C#N, 334
C-H: C#CCC(=O)N(C)[CH]C#N + [H], 354
C-H: C#C[CH]C(=O)N(C)CC#N + [H], 367
C-N: C#CCC(=O)[N]CC#N + [CH3], 382
C-N: C#CC[C]=O + C[N]CC#N, 384
C-H: C#CCC(=O)N([CH2])CC#N + [H], 395
C-C: C#CCC(=O)N([CH2])C + [C]#N, 463
C-C: [C]#C + [CH2]C(=O)N(C)CC#N, 503
C-H: [C]#CCC(=O)N(C)CC#N + [H], 560